## Geometry and vibrations, calculated (gas phase, Å, at the energy minimum)

### CC(=O)c1ccccc1NCC(=O)Nc1nnno1, C11H11N5O3

30
C11H11N5O3
C 0.219 4.106 0.989
C -0.098 2.868 0.188
O -1.116 2.849 -0.496
C 0.828 1.716 0.248
C 2.005 1.812 1.002
C 2.922 0.779 1.065
C 2.667 -0.390 0.352
C 1.513 -0.522 -0.401
C 0.571 0.516 -0.465
N -0.600 0.354 -1.174
C -0.745 -0.692 -2.150
C -1.104 -2.057 -1.573
O -0.954 -3.081 -2.186
N -1.643 -1.980 -0.299
C -2.047 -3.023 0.475
N -2.442 -2.894 1.713
N -2.756 -4.175 2.074
N -2.575 -5.000 1.162
O -2.080 -4.254 0.019
H 1.179 4.526 0.693
H -0.566 4.833 0.810
H 0.269 3.875 2.053
H 2.205 2.722 1.546
H 3.820 0.880 1.655
H 3.371 -1.209 0.382
H 1.342 -1.444 -0.939
H -1.122 1.213 -1.295
H -1.557 -0.422 -2.825
H 0.149 -0.840 -2.758
H -1.654 -1.068 0.136

Vibrational wavenumbers, cm⁻¹: 24, 27, 36, 62, 71, 90, 120, 137, 182, 189, 214, 272, 285, 324, 333, 360, 396, 430, 474, 529, 537, 567, 587, 604, 609, 626, 654, 664, 676, 712, 740, 761, 768, 769, 830, 845, 867, 958, 967, 972, 1000, 1005, 1015, 1037, 1050, 1068, 1091, 1122, 1125, 1172, 1187, 1192, 1257, 1280, 1295, 1346, 1353, 1374, 1400, 1420, 1451, 1465, 1472, 1480, 1491, 1495, 1500, 1560, 1623, 1635, 1657, 1704, 1808, 3050, 3052, 3111, 3125, 3167, 3188, 3202, 3208, 3222, 3500, 3566
Zero-point energy: 590.9 kJ/mol
Entropy at 298.15 K (vibrations below 60 cm^-1 counted as 60): 550.2 J/(mol K)
Rotational constants (GHz): 0.649, 0.196, 0.194

### OCC/C(O)=C\c1cccs1, C8H10O2S

21
C8H10O2S
O -1.888 3.058 -0.393
C -2.019 1.670 -0.060
C -0.807 0.942 -0.611
C 0.462 1.290 0.110
O 0.715 2.617 0.277
C 1.348 0.410 0.605
C 1.273 -1.039 0.447
C 0.994 -1.793 -0.666
C 1.030 -3.193 -0.422
C 1.348 -3.489 0.872
S 1.591 -2.069 1.797
H -2.576 3.553 0.053
H -2.076 1.544 1.023
H -2.927 1.267 -0.510
H -0.976 -0.130 -0.534
H -0.716 1.190 -1.672
H -0.071 3.112 0.009
H 2.184 0.817 1.159
H 0.808 -1.353 -1.634
H 0.846 -3.943 -1.175
H 1.459 -4.460 1.325

Vibrational wavenumbers, cm⁻¹: 28, 67, 93, 121, 188, 236, 245, 315, 348, 380, 417, 467, 510, 581, 611, 627, 639, 703, 758, 781, 829, 840, 853, 872, 901, 913, 976, 1056, 1065, 1094, 1094, 1137, 1183, 1258, 1265, 1276, 1308, 1322, 1382, 1390, 1446, 1452, 1470, 1490, 1529, 1571, 1731, 3030, 3038, 3082, 3122, 3173, 3208, 3223, 3254, 3692, 3856
Zero-point energy: 439.6 kJ/mol
Entropy at 298.15 K (vibrations below 60 cm^-1 counted as 60): 433.2 J/(mol K)
Rotational constants (GHz): 2.280, 0.458, 0.423

### NCC(=O)c1nc(F)c(Cl)s1, C5H4ClFN2OS

15
C5H4ClFN2OS
N -0.414 2.856 1.347
C -0.219 1.439 1.155
C -0.006 1.013 -0.285
O 0.067 1.794 -1.210
C 0.125 -0.441 -0.546
N 0.037 -1.372 0.372
C 0.192 -2.577 -0.201
F 0.137 -3.660 0.547
C 0.399 -2.597 -1.553
Cl 0.618 -3.964 -2.534
S 0.401 -0.991 -2.153
H -1.254 3.156 0.869
H 0.342 3.369 0.912
H -1.068 0.881 1.552
H 0.644 1.095 1.728

Vibrational wavenumbers, cm⁻¹: 50, 53, 101, 107, 183, 196, 221, 262, 301, 316, 381, 432, 491, 537, 601, 643, 685, 725, 786, 901, 904, 946, 1038, 1113, 1158, 1177, 1260, 1382, 1385, 1395, 1455, 1481, 1584, 1679, 1748, 3053, 3097, 3511, 3588
Zero-point energy: 244.8 kJ/mol
Entropy at 298.15 K (vibrations below 60 cm^-1 counted as 60): 439.4 J/(mol K)
Rotational constants (GHz): 2.024, 0.444, 0.365